# Bonds broken and formed (calculated, isolated molecules, 298.15 K, bond dissociation enthalpies in kJ/mol, ±3 kJ/mol)

CSCC(=O)c1cccc(C(C)C)c1 + N -> CSCN + CC(C)c1cccc(C=O)c1
Broken: C-C in CSCC(=O)c1cccc(C(C)C)c1 320.0, N-H in N 448.6
Formed: C-N in CSCN 332.5, C-H in CC(C)c1cccc(C=O)c1 380.3
ΔH = 768.6 - 712.8 = 55.8 kJ/mol

CSCC(=O)c1cccc(C(N)=O)c1 + F -> CSCC(=O)F + NC(=O)c1ccccc1
Broken: C-C in CSCC(=O)c1cccc(C(N)=O)c1 413.7, F-H in F 570.3
Formed: C-F in CSCC(=O)F 501.8, C-H in NC(=O)c1ccccc1 472.2
ΔH = 984.0 - 974.0 = 10.0 kJ/mol